Geometry, calculated (isolated molecules, Å, at the energy minimum):

39
C12H20FN5O
C -1.29 0.28 2.82
H 1.80 -2.80 -0.19
H 0.48 2.29 -0.18
C 1.08 -2.61 -0.99
H 1.75 0.63 -3.19
H -2.80 -0.09 -0.75
H 1.77 2.30 1.03
C -2.11 0.75 -0.90
H 2.02 1.48 -0.51
H 1.65 -0.57 -1.34
C 1.80 -0.21 1.58
H -2.42 1.28 -1.81
H -0.95 -0.24 -3.91
N -0.09 -0.34 -3.38
H 2.59 -0.53 0.89
H 0.20 -3.22 -0.80
C -1.45 -0.95 2.01
H 1.52 -2.96 -1.92
H -0.26 2.08 5.16
C -0.92 -1.25 0.83
C -0.69 1.56 4.31
H -1.17 -1.49 -2.07
C -0.02 -0.36 0.02
N 0.74 0.52 0.91
N -0.73 0.34 -1.06
O -1.55 2.24 3.56
H -2.21 1.43 -0.06
C 0.75 -1.14 -1.10
H 0.37 1.72 -3.02
C -0.39 -0.71 -2.03
H 2.24 0.42 2.35
H 1.40 -1.10 2.08
N -0.48 0.35 3.93
C 0.74 0.84 -3.55
F -2.26 -1.83 2.63
H 0.81 1.06 -4.61
N -1.96 1.36 2.55
C 1.28 1.70 0.27
H -1.22 -2.20 0.42
SMILES: CN[C@H]1[C@H](C)[C@@](/C=C(/F)c2ncon2)(N(C)C)N1C

39
C12H20FN5O
C 1.86 0.52 2.09
H 2.22 0.55 -0.58
C 1.40 -0.70 -2.11
H -1.58 1.59 1.67
F -1.94 -0.97 1.99
C 1.56 -1.75 1.46
N 0.98 2.73 -1.57
N -3.86 -2.60 1.08
N -0.08 1.37 0.24
H 1.47 3.53 0.36
H -1.46 2.89 0.49
H 1.40 1.50 2.15
C -0.80 -0.99 -0.07
C -1.81 -1.36 0.72
N 0.92 -0.44 1.55
H 1.85 -1.64 -1.79
H 0.85 -2.49 1.09
H 2.05 -0.26 -2.87
H -4.49 -4.07 -1.68
H 0.45 -0.93 -2.60
H 2.13 0.20 3.10
H 2.43 -1.74 0.79
H 2.77 2.68 -0.48
H 2.79 0.60 1.51
H 0.27 3.40 -1.84
H -0.44 1.29 -1.87
H -2.20 1.34 0.03
H -0.86 -1.40 -1.07
C -1.40 1.81 0.62
C 1.91 3.33 -0.62
C -2.88 -2.25 0.29
N -2.95 -2.77 -0.98
C -4.03 -3.47 -0.91
H 1.89 -2.05 2.45
H 2.27 4.27 -1.04
C 1.24 0.26 -0.96
O -4.64 -3.43 0.27
C 0.32 -0.05 0.28
C 0.37 1.50 -1.15
SMILES: CN[C@H]1[C@H](C)[C@@](/C=C(\F)c2ncon2)(N(C)C)N1C